Geometry and vibrations, computed (gas phase, Å, at the energy minimum)

FC(F)C=C=CC1CC1, C7H8F2

Vibrational wavenumbers, cm⁻¹: 43, 53, 84, 156, 166, 304, 352, 417, 460, 511, 535, 622, 773, 775, 834, 871, 894, 925, 958, 1055, 1076, 1079, 1084, 1113, 1133, 1156, 1201, 1204, 1221, 1272, 1327, 1376, 1421, 1475, 1494, 1521, 2033, 3118, 3136, 3147, 3152, 3171, 3188, 3235, 3248
Zero-point energy: 83.4 kcal/mol
Entropy at 298.15 K (vibrations below 60 cm^-1 counted as 60): 400.9 J/(mol K)
Rotational constants (GHz): 4.951, 0.549, 0.532

17
C7H8F2
F -2.273 -0.061 -3.652
C -1.096 0.205 -3.022
F -0.145 0.241 -3.996
C -0.784 -0.868 -2.038
C -0.627 -0.600 -0.767
C -0.459 -0.305 0.496
C 0.839 0.052 1.103
C 0.860 1.062 2.221
C 1.119 -0.383 2.519
H -1.163 1.192 -2.571
H -0.698 -1.874 -2.430
H -1.325 -0.326 1.151
H 1.677 0.062 0.422
H -0.089 1.477 2.527
H 1.690 1.750 2.255
H 2.127 -0.684 2.755
H 0.345 -0.939 3.026

CO[C@@H]1CSC[C@@H](NNB(O)O)C1, C6H15BN2O3S

Vibrational wavenumbers, cm⁻¹: 38, 43, 67, 75, 101, 129, 181, 195, 225, 239, 281, 336, 346, 381, 408, 444, 447, 452, 481, 548, 563, 633, 654, 673, 772, 792, 812, 848, 866, 875, 915, 932, 981, 1008, 1037, 1065, 1079, 1106, 1140, 1159, 1165, 1181, 1188, 1201, 1234, 1246, 1282, 1294, 1320, 1355, 1372, 1378, 1382, 1408, 1444, 1474, 1476, 1482, 1486, 1500, 1504, 1518, 1580, 2998, 3000, 3043, 3047, 3054, 3060, 3070, 3099, 3117, 3122, 3140, 3494, 3598, 3794, 3894
Zero-point energy: 147.7 kcal/mol
Entropy at 298.15 K (vibrations below 60 cm^-1 counted as 60): 500.5 J/(mol K)
Rotational constants (GHz): 1.018, 0.390, 0.314

28
C6H15BN2O3S
C -0.435 2.357 2.963
O 0.062 1.403 2.050
C -0.648 1.386 0.821
C -2.079 0.879 1.042
S -2.795 0.185 -0.459
C -1.630 -1.193 -0.695
C -0.271 -0.958 -0.021
N 0.774 -1.851 -0.530
N 1.076 -1.676 -1.891
B 2.371 -1.229 -2.261
O 2.633 -1.039 -3.590
O 3.326 -0.996 -1.313
C 0.147 0.498 -0.133
H -1.434 2.100 3.325
H 0.249 2.376 3.807
H -0.471 3.351 2.507
H -0.687 2.405 0.418
H -2.748 1.682 1.344
H -2.078 0.130 1.836
H -2.079 -2.119 -0.334
H -1.498 -1.271 -1.775
H -0.353 -1.211 1.039
H 0.510 -2.815 -0.366
H 0.354 -1.873 -2.565
H 3.537 -0.754 -3.727
H 2.957 -1.210 -0.449
H 0.008 0.840 -1.159
H 1.202 0.605 0.116

CO[C@@H]1CSC[C@H](NNB(O)O)C1, C6H15BN2O3S

Vibrational wavenumbers, cm⁻¹: 32, 48, 62, 74, 127, 138, 162, 200, 220, 266, 273, 302, 347, 368, 370, 420, 441, 475, 483, 498, 513, 549, 603, 659, 764, 798, 819, 854, 855, 903, 934, 960, 995, 999, 1032, 1058, 1084, 1099, 1136, 1157, 1168, 1184, 1195, 1219, 1240, 1251, 1275, 1285, 1300, 1348, 1373, 1392, 1395, 1402, 1450, 1470, 1471, 1480, 1502, 1502, 1511, 1519, 1551, 2989, 3001, 3002, 3034, 3041, 3052, 3060, 3096, 3099, 3122, 3138, 3500, 3646, 3888, 3903
Zero-point energy: 147.4 kcal/mol
Entropy at 298.15 K (vibrations below 60 cm^-1 counted as 60): 503.1 J/(mol K)
Rotational constants (GHz): 0.917, 0.396, 0.306

28
C6H15BN2O3S
C -1.860 -2.890 0.403
O -2.479 -1.630 0.527
C -1.578 -0.590 0.879
C -2.436 0.541 1.414
S -1.437 1.922 1.998
C -0.517 2.224 0.476
C 0.220 0.982 0.003
N 0.960 1.349 -1.211
N 1.871 0.337 -1.602
B 3.146 0.176 -1.011
O 3.470 1.000 0.034
O 4.069 -0.751 -1.430
C -0.750 -0.145 -0.320
H -2.651 -3.615 0.230
H -1.160 -2.927 -0.435
H -1.325 -3.155 1.320
H -0.916 -0.940 1.681
H -3.127 0.876 0.639
H -3.017 0.196 2.267
H 0.185 3.026 0.708
H -1.193 2.576 -0.305
H 0.906 0.661 0.796
H 1.511 2.174 -1.004
H 1.609 -0.091 -2.470
H 4.343 0.807 0.374
H 3.769 -1.315 -2.141
H -0.182 -0.990 -0.710
H -1.431 0.191 -1.107

C=C(C)[C@@H](O)CC(=O)CC(F)F, C8H12F2O2

Vibrational wavenumbers, cm⁻¹: 31, 41, 49, 73, 95, 130, 170, 188, 191, 266, 299, 341, 361, 373, 443, 485, 507, 552, 574, 584, 670, 747, 821, 857, 912, 921, 935, 980, 1026, 1036, 1051, 1071, 1079, 1106, 1144, 1160, 1212, 1242, 1286, 1307, 1332, 1349, 1371, 1398, 1409, 1420, 1436, 1463, 1468, 1476, 1492, 1506, 1702, 1774, 3038, 3040, 3059, 3067, 3103, 3108, 3129, 3135, 3135, 3142, 3232, 3833
Zero-point energy: 121.4 kcal/mol
Entropy at 298.15 K (vibrations below 60 cm^-1 counted as 60): 485.9 J/(mol K)
Rotational constants (GHz): 2.263, 0.365, 0.348

24
C8H12F2O2
C 0.361 1.560 -3.047
C 0.797 1.190 -1.841
C 2.046 1.741 -1.222
C 0.029 0.158 -1.058
O 0.815 -1.018 -0.846
C -0.367 0.631 0.334
C -1.218 -0.434 0.995
O -2.349 -0.646 0.620
C -0.567 -1.251 2.085
C -1.526 -2.193 2.756
F -0.833 -3.057 3.548
F -2.362 -1.497 3.569
H 0.895 2.289 -3.641
H -0.549 1.148 -3.463
H 1.810 2.376 -0.367
H 2.605 2.337 -1.940
H 2.685 0.936 -0.860
H -0.884 -0.098 -1.602
H 1.056 -1.368 -1.707
H -0.962 1.540 0.248
H 0.529 0.836 0.919
H -0.122 -0.597 2.836
H 0.246 -1.814 1.621
H -2.132 -2.770 2.063